Proton affinities, computed (isolated molecules, 298.15 K, machine-learned potential, ±1.9 kJ/mol)

N#CCC(=CO)C1CC1

ion formed            atom  proton affinity (kJ/mol)
[NH+]#CCC(=CO)C1CC1   N     820.0
N#CCC(=C[OH2+])C1CC1  O     760.3

NC=C(CO)C1CC1

ion formed          atom  proton affinity (kJ/mol)
[NH3+]C=C(CO)C1CC1  N     929.3

O=C(O)C(=CF)C1CC1

ion formed             atom  proton affinity (kJ/mol)
OC(=[OH+])C(=CF)C1CC1  O     819.6

OCC(=CF)C1CC1

ion formed          atom  proton affinity (kJ/mol)
[OH2+]CC(=CF)C1CC1  O     793.7

OCC=C(F)C1CC1

ion formed          atom  proton affinity (kJ/mol)
[OH2+]CC=C(F)C1CC1  O     806.7

SC(=CCl)C1CC1

ion formed          atom  proton affinity (kJ/mol)
[SH2+]C(=CCl)C1CC1  S     777.2

C=CCC(=O)C1CC1

ion formed          atom  proton affinity (kJ/mol)
C=CCC(=[OH+])C1CC1  O     873.4